Calculated acidities (gas phase, 298.15 K, ±0.5 kcal/mol)

**CP(C)C1COC(=O)C1**

ion formed            atom  deprotonation enthalpy (kcal/mol)
CP(C)C1[CH-]C(=O)OC1  C     361.8

**CCOC1CCNN1**

ion formed     atom  deprotonation enthalpy (kcal/mol)
CCOC1CCN[N-]1  N     379.6
CCOC1CC[N-]N1  N     388.0